Enthalpies of isomers, computed (gas phase, 298.15 K)

C4H5N5O (±1.9 kJ/mol)

{"isomer": "O/N=C\\Nc1cnncn1", "delta_h_relative_to_the_lowest_isomer_listed_kj_per_mol": 235.4}
{"isomer": "COCn1nnnc1C#N", "delta_h_relative_to_the_lowest_isomer_listed_kj_per_mol": 236.9}
{"isomer": "O/N=C\\Nc1ncncn1", "delta_h_relative_to_the_lowest_isomer_listed_kj_per_mol": 107.9}
{"isomer": "NC(=O)Nc1cncnn1", "delta_h_relative_to_the_lowest_isomer_listed_kj_per_mol": 17.7}
{"isomer": "NC(=O)Nc1nccnn1", "delta_h_relative_to_the_lowest_isomer_listed_kj_per_mol": 0.0}
{"isomer": "CCOc1nnnn1C#N", "delta_h_relative_to_the_lowest_isomer_listed_kj_per_mol": 255.9}
{"isomer": "C#CN(CN)c1nnon1", "delta_h_relative_to_the_lowest_isomer_listed_kj_per_mol": 464.8}
{"isomer": "Nc1ncc(/C=N/O)nn1", "delta_h_relative_to_the_lowest_isomer_listed_kj_per_mol": 218.6}

C16H18N2O3S (±4 kJ/mol)

{"isomer": "O=S(=O)(N[C@@H]1CCCO1)[C@@H]1Cc2ncc3ccccc3c2C1", "delta_h_relative_to_the_lowest_isomer_listed_kj_per_mol": 33.6}
{"isomer": "CC(C)(C)/C(=C/CS(=O)(=O)c1ccco1)c1c[nH]c(C#N)c1", "delta_h_relative_to_the_lowest_isomer_listed_kj_per_mol": 220.2}
{"isomer": "NS(=O)(=O)c1c(O)cccc1NCC1Cc2ccccc2C1", "delta_h_relative_to_the_lowest_isomer_listed_kj_per_mol": 0.0}
{"isomer": "CO[C@@]12CCC[C@]1(C(=O)Oc1cc3ccccc3[nH]1)SCN2", "delta_h_relative_to_the_lowest_isomer_listed_kj_per_mol": 45.9}
{"isomer": "COc1cnc2ccc3c(c2c1)SC[C@@]3(O)O[C@@H]1CCNC1", "delta_h_relative_to_the_lowest_isomer_listed_kj_per_mol": 97.5}
{"isomer": "CSc1cc(C(=O)c2cccc(NC(C)=O)c2)n(CCO)c1", "delta_h_relative_to_the_lowest_isomer_listed_kj_per_mol": 24.1}
{"isomer": "C[C@@H](OCc1ccsn1)c1cccc(C(=O)[C@@H]2NCCO2)c1", "delta_h_relative_to_the_lowest_isomer_listed_kj_per_mol": 146.7}

C10H14N2 (±0.9 kJ/mol)

{"isomer": "CN(C)[C@@H]1N[C@H]1c1ccccc1", "delta_h_relative_to_the_lowest_isomer_listed_kj_per_mol": 0.0}
{"isomer": "CN(C)[C@@H]1N[C@@H]1c1ccccc1", "delta_h_relative_to_the_lowest_isomer_listed_kj_per_mol": 2.9}

C9H19NOS2 (±1 kJ/mol)

{"isomer": "CS[C@@H]1C[C@H](CCO)[C@@H](N)S[C@H]1C", "delta_h_relative_to_the_lowest_isomer_listed_kj_per_mol": 0.0}
{"isomer": "CS[C@@H]1C[C@@H](CCO)[C@@H](N)S[C@H]1C", "delta_h_relative_to_the_lowest_isomer_listed_kj_per_mol": 19.1}
{"isomer": "CS[C@@H]1C[C@@H](CCO)[C@H](N)S[C@H]1C", "delta_h_relative_to_the_lowest_isomer_listed_kj_per_mol": 11.8}
{"isomer": "CS[C@@H]1C[C@@H](CCO)[C@@H](N)S[C@@H]1C", "delta_h_relative_to_the_lowest_isomer_listed_kj_per_mol": 11.1}

C6H10O (±1.4 kJ/mol)

{"isomer": "OC/C=C/C1CC1", "delta_h_relative_to_the_lowest_isomer_listed_kj_per_mol": 77.9}
{"isomer": "(2-oxopropyl)cyclopropane (CC(=O)CC1CC1)", "delta_h_relative_to_the_lowest_isomer_listed_kj_per_mol": 0.0}
{"isomer": "C=C(C)[C@@H]1C[C@H]1O", "delta_h_relative_to_the_lowest_isomer_listed_kj_per_mol": 63.3}
{"isomer": "C[C@@H]1C[C@H]1[C@H]1CO1", "delta_h_relative_to_the_lowest_isomer_listed_kj_per_mol": 111.5}
{"isomer": "C=C(CC)[C@@H]1CO1", "delta_h_relative_to_the_lowest_isomer_listed_kj_per_mol": 85.1}
{"isomer": "CO/C=C/C1CC1", "delta_h_relative_to_the_lowest_isomer_listed_kj_per_mol": 104.8}
{"isomer": "O[C@@H]1C[C@H]1C1CC1", "delta_h_relative_to_the_lowest_isomer_listed_kj_per_mol": 106.0}
{"isomer": "C=CC[C@@H]1C[C@@H]1O", "delta_h_relative_to_the_lowest_isomer_listed_kj_per_mol": 77.3}

C8H12BNO3 (±2 kJ/mol)

{"isomer": "COB(O)c1ccc(N)c(OC)c1", "delta_h_relative_to_the_lowest_isomer_listed_kj_per_mol": 86.5}
{"isomer": "CN(/C=C/B(O)O)Cc1ccco1", "delta_h_relative_to_the_lowest_isomer_listed_kj_per_mol": 151.4}
{"isomer": "CCOc1cccc(CB(O)O)n1", "delta_h_relative_to_the_lowest_isomer_listed_kj_per_mol": 0.0}
{"isomer": "C[C@@H](CB(O)O)c1cncc(O)c1", "delta_h_relative_to_the_lowest_isomer_listed_kj_per_mol": 35.5}

C13H13NO (±1 kJ/mol)

{"isomer": "C=C(/C=C\\CC#N)c1ccc(OC)cc1", "delta_h_relative_to_the_lowest_isomer_listed_kj_per_mol": 7.9}
{"isomer": "C=C(/C=C/CC#N)c1ccc(OC)cc1", "delta_h_relative_to_the_lowest_isomer_listed_kj_per_mol": 0.0}

C5H11NO (±0.7 kJ/mol)

{"isomer": "CC[C@@H]1N[C@H]1OC", "delta_h_relative_to_the_lowest_isomer_listed_kj_per_mol": 1.4}
{"isomer": "CC[C@@H]1N[C@@H]1OC", "delta_h_relative_to_the_lowest_isomer_listed_kj_per_mol": 0.0}